Conformers (computed, isolated molecules, atoms numbered as in the SMILES, hydrogens last, from a machine-learned potential, ±0.4 kJ/mol):

NC(=O)[C@]1(F)CCC[C@H]2O[C@@H](NC(=O)Nc3ccco3)CC[C@]21N

| conformer | shape | relative energy (kJ/mol) |
| --- | --- | --- |
| 1 | H25-N1-C2-O3 -1°; N1-C2-C4-F5 0°; O10-C11-N12-C13 -71°; C11-N12-C13-O14 -159°; N12-C13-N15-C16 179°; hydrogen bond N15-H···O10 2.03 Å; hydrogen bond N24-H···O3 2.14 Å | 0.00 |
| 2 | H25-N1-C2-O3 -9°; N1-C2-C4-F5 -172°; O10-C11-N12-C13 -92°; C11-N12-C13-O14 -15°; N12-C13-N15-C16 -29°; C2 on C4 equatorial; F5 on C4 axial; O10 on C9 axial; C22 on C23 equatorial; N24 on C23 axial; C8 on C9 equatorial; N12 on C11 equatorial; N24 on C23 equatorial; C4 on C23 axial; hydrogen bond N1-H···N24 1.98 Å | 0.03 |
| 3 | H25-N1-C2-O3 0°; N1-C2-C4-F5 3°; O10-C11-N12-C13 -158°; C11-N12-C13-O14 -11°; N12-C13-N15-C16 12°; hydrogen bond N24-H···O3 2.11 Å | 3.88 |
| 4 | H25-N1-C2-O3 179°; N1-C2-C4-F5 4°; O10-C11-N12-C13 -157°; C11-N12-C13-O14 -13°; N12-C13-N15-C16 176°; hydrogen bond N24-H···O3 2.11 Å | 8.15 |
| 5 | H25-N1-C2-O3 161°; N1-C2-C4-F5 52°; O10-C11-N12-C13 -69°; C11-N12-C13-O14 -160°; N12-C13-N15-C16 178°; hydrogen bond N15-H···O10 2.05 Å; hydrogen bond N24-H···O3 2.07 Å | 19.58 |

NC(=O)[C@]1(F)CCC[C@H]2O[C@@H](NC(=O)Nc3ccco3)CC[C@@]21N

| conformer | shape | relative energy (kJ/mol) |
| --- | --- | --- |
| 1 | H25-N1-C2-O3 -180°; N1-C2-C4-F5 2°; O10-C11-N12-C13 -67°; C11-N12-C13-O14 -172°; N12-C13-N15-C16 178°; C2 on C4 axial; F5 on C4 equatorial; O10 on C9 equatorial; C22 on C23 equatorial; N24 on C23 axial; C8 on C9 equatorial; N12 on C11 equatorial; N24 on C23 axial; C4 on C23 equatorial; hydrogen bond N15-H···O10 2.10 Å | 0.00 |
| 2 | H25-N1-C2-O3 -180°; N1-C2-C4-F5 -1°; O10-C11-N12-C13 -151°; C11-N12-C13-O14 -10°; N12-C13-N15-C16 174°; C2 on C4 axial; F5 on C4 equatorial; O10 on C9 equatorial; C22 on C23 equatorial; N24 on C23 axial; C8 on C9 equatorial; N12 on C11 equatorial; N24 on C23 axial; C4 on C23 equatorial | 2.97 |
| 3 | H25-N1-C2-O3 -179°; N1-C2-C4-F5 2°; O10-C11-N12-C13 -159°; C11-N12-C13-O14 -159°; N12-C13-N15-C16 174°; C2 on C4 axial; F5 on C4 equatorial; O10 on C9 equatorial; C22 on C23 equatorial; N24 on C23 axial; C8 on C9 equatorial; N12 on C11 equatorial; N24 on C23 axial; C4 on C23 equatorial | 11.18 |
| 4 | H25-N1-C2-O3 178°; N1-C2-C4-F5 0°; O10-C11-N12-C13 -159°; C11-N12-C13-O14 -11°; N12-C13-N15-C16 175°; C2 on C4 axial; F5 on C4 equatorial; O10 on C9 equatorial; C22 on C23 equatorial; N24 on C23 axial; C8 on C9 equatorial; N12 on C11 equatorial; N24 on C23 axial; C4 on C23 equatorial | 14.89 |
| 5 | H25-N1-C2-O3 -173°; N1-C2-C4-F5 -9°; O10-C11-N12-C13 -81°; C11-N12-C13-O14 -19°; N12-C13-N15-C16 175° | 21.03 |